Conformers of CC(C)c1cccc(/C=C/CBr)c1 (computed, isolated molecules, atoms numbered as in the SMILES, hydrogens last, ±0.4 kJ/mol)

conformer: shape | ΔE (kJ/mol)
- 1: C1-C2-C4-C5 115°; C7-C8-C9-C10 3°; C9-C10-C11-Br12 114° | 0.00
- 2: C1-C2-C4-C5 110°; C7-C8-C9-C10 163°; C9-C10-C11-Br12 -114° | 0.13
- 3: C1-C2-C4-C5 62°; C7-C8-C9-C10 13°; C9-C10-C11-Br12 114° | 0.15
- 4: C1-C2-C4-C5 62°; C7-C8-C9-C10 -1°; C9-C10-C11-Br12 115° | 0.17
- 5: C1-C2-C4-C5 111°; C7-C8-C9-C10 171°; C9-C10-C11-Br12 114° | 0.33